## Tautomeric equilibria, calculated (gas phase, 298.15 K, ±3 kJ/mol)

| tautomer A | tautomer B | ΔH (A to B) (kJ/mol) | ΔG (A to B) (kJ/mol) |
| --- | --- | --- | --- |
| OC(Nc1cn[nH]c1)=C1CCCC1N=c1cc[nH]cc1 | O=C(Nc1cn[nH]c1)C1CCCC1Nc1ccncc1 | -160 | -160 |
| OC(=Nc1cn[nH]c1)C1CCCC1N=c1cc[nH]cc1 | O=C(Nc1cn[nH]c1)C1CCCC1Nc1ccncc1 | -96 | -97 |
| O=C(Nc1cn[nH]c1)C1CCCC1N=c1cc[nH]cc1 | O=C(Nc1cn[nH]c1)C1CCCC1Nc1ccncc1 | -51 | -49 |
| OC(Nc1cn[nH]c1)=C1CCCC1Nc1ccncc1 | O=C(Nc1cn[nH]c1)C1CCCC1Nc1ccncc1 | -98 | -99 |
| OC(=Nc1cnn[nH]1)C1CN1COc1ccc2nnsc2c1 | O=C(Nc1cn[nH]n1)C1CN1COc1ccc2nnsc2c1 | -77 | -74 |
| OC(=Nc1cn[nH]n1)C1CN1COc1ccc2nnsc2c1 | O=C(Nc1cn[nH]n1)C1CN1COc1ccc2nnsc2c1 | -45 | -43 |
| OC(Nc1c[nH]nn1)=C1CN1COc1ccc2nnsc2c1 | O=C(Nc1cn[nH]n1)C1CN1COc1ccc2nnsc2c1 | -178 | -175 |
| OC(N=c1cn[nH][nH]1)=C1CN1COc1ccc2nnsc2c1 | O=C(Nc1cn[nH]n1)C1CN1COc1ccc2nnsc2c1 | -235 | -234 |
| OC(=Nc1cnc(Cl)o1)N1CCCC(C(F)(F)F)SC1 | O=C(Nc1cnc(Cl)o1)N1CCCC(C(F)(F)F)SC1 | -37 | -38 |
| O=C1C=C(Cl)C(=NC(O)=C2NN=NO2)C=N1 | O=C(Nc1cnc(O)cc1Cl)c1nnno1 | -224 | -220 |
| O=C1C=C(Cl)C(=NC(=O)C2NN=NO2)C=N1 | O=C(Nc1cnc(O)cc1Cl)c1nnno1 | -216 | -213 |
| O=C1C=C(Cl)C(=NC(=O)C2=NNNO2)C=N1 | O=C(Nc1cnc(O)cc1Cl)c1nnno1 | -298 | -296 |
| O=c1cc(Cl)c(N=C(O)c2nnno2)c[nH]1 | O=C(Nc1cnc(O)cc1Cl)c1nnno1 | -65 | -65 |
| OC(=Nc1cnc2nncnc2c1)C1CCCSC1 | O=C(Nc1cnc2nncnc2c1)C1CCCSC1 | -48 | -48 |
| OC(Nc1cnc2nncnc2c1)=C1CCCSC1 | O=C(Nc1cnc2nncnc2c1)C1CCCSC1 | -90 | -90 |
| OC(N=c1cnc2nnc[nH]c-2c1)=C1CCCSC1 | O=C(Nc1cnc2nncnc2c1)C1CCCSC1 | -158 | -157 |
| OC(N=c1cnc2n[nH]cnc-2c1)=C1CCCSC1 | O=C(Nc1cnc2nncnc2c1)C1CCCSC1 | -131 | -132 |
| O=C(Nc1c[nH]cn1)N1CCCC1 | O=C(Nc1cnc[nH]1)N1CCCC1 | 7 | 7 |
| OC(=Nc1c[nH]cn1)N1CCCC1 | O=C(Nc1cnc[nH]1)N1CCCC1 | -23 | -26 |
| OC(=Nc1cnc[nH]1)N1CCCC1 | O=C(Nc1cnc[nH]1)N1CCCC1 | -52 | -53 |
| OB(O)c1cncc(N=C(O)c2ccco2)c1 | O=C(Nc1cncc(B(O)O)c1)c1ccco1 | -51 | -51 |
| OC(=Nc1cncc(O)c1)C1COc2nnncc21 | O=C(Nc1cncc(O)c1)C1COc2nnncc21 | -42 | -43 |
| O=C1C=NC=C(N=C(O)C2COc3nnncc32)C1 | O=C(Nc1cncc(O)c1)C1COc2nnncc21 | -125 | -123 |
| O=C(N=C1C=NCC(O)=C1)C1=C2C=NNN=C2OC1 | O=C(Nc1cncc(O)c1)C1COc2nnncc21 | -93 | -92 |
| O=C1CN=CC(=NC(O)=C2COc3nnncc32)C1 | O=C(Nc1cncc(O)c1)C1COc2nnncc21 | -149 | -147 |
| OC(=Nc1c[nH]cc2ccnc1-2)n1nnc(Cl)n1 | O=C(Nc1cncc2cc[nH]c12)n1nnc(Cl)n1 | -65 | -67 |
| OC(=Nc1cncc2cc[nH]c12)n1nnc(Cl)n1 | O=C(Nc1cncc2cc[nH]c12)n1nnc(Cl)n1 | -68 | -67 |
| O=C(Nc1c[nH]cc2ccnc1-2)n1nnc(Cl)n1 | O=C(Nc1cncc2cc[nH]c12)n1nnc(Cl)n1 | -37 | -37 |
| O=C(NC1NCC(=C(O)N=c2cncc[nH]2)CS1)C1CN1 | O=C(Nc1cnccn1)C1CNC(NC(=O)C2CN2)SC1 | -153 | -149 |
| O=C(Nc1cnccn1)C1CNC(NC(O)=C2CN2)SC1 | O=C(Nc1cnccn1)C1CNC(NC(=O)C2CN2)SC1 | -179 | -176 |
| OC(=Nc1cnccn1)C1CNC(N=C(O)C2CN2)SC1 | O=C(Nc1cnccn1)C1CNC(NC(=O)C2CN2)SC1 | -96 | -96 |
| O=C(N=c1cncc[nH]1)c1ccc2ccncc2c1 | O=C(Nc1cnccn1)c1ccc2ccncc2c1 | -26 | -29 |
| OC(=Nc1cnccn1)c1ccc2ccncc2c1 | O=C(Nc1cnccn1)c1ccc2ccncc2c1 | -16 | -19 |
| OC(=Nc1cncnc1)c1ccc2c(c1)CCC2 | O=C(Nc1cncnc1)c1ccc2c(c1)CCC2 | -43 | -42 |
| OC(Nc1cncnc1)=c1ccc2c(c1)CCC=2 | O=C(Nc1cncnc1)c1ccc2c(c1)CCC2 | -163 | -161 |
| OC(=Nc1cncnc1)C1C=CC2=CCCC2=C1 | O=C(Nc1cncnc1)c1ccc2c(c1)CCC2 | -155 | -155 |
| O=C(Nc1cncnc1)C1C=CC2=CCCC2=C1 | O=C(Nc1cncnc1)c1ccc2c(c1)CCC2 | -110 | -107 |